# Torsional energies (computed, isolated molecules, the rest relaxed at each angle, atoms numbered as in the SMILES, hydrogens last, ±0.4 kJ/mol)

## Clc1ccc([C@H]2C=C[C@@H](c3ccco3)C=C2)cc1

| C8-C9-C10-C11 angle (degrees) | torsional energy (kJ/mol) |
| --- | --- |
| 0 | 1 |
| 15 | 0 |
| 30 | 1 |
| 45 | 4 |
| 60 | 6 |
| 75 | 4 |
| 90 | 2 |
| 105 | 0 |
| 120 | 1 |
| 135 | 3 |
| 150 | 7 |
| 165 | 11 |
| 180 | 12 |
| 195 | 8 |
| 210 | 4 |
| 225 | 1 |
| 240 | 0 |
| 255 | 1 |
| 270 | 3 |
| 285 | 6 |
| 300 | 11 |
| 315 | 12 |
| 330 | 9 |
| 345 | 5 |

## O=C1CCC[C@@H]1[C@@H]1CO1

| C5-C6-C7-C8 angle (degrees) | torsional energy (kJ/mol) |
| --- | --- |
| 0 | 7 |
| 15 | 2 |
| 30 | 0 |
| 45 | 2 |
| 60 | 5 |
| 75 | 9 |
| 90 | 11 |
| 105 | 9 |
| 120 | 6 |
| 135 | 3 |
| 150 | 2 |
| 165 | 3 |
| 180 | 7 |
| 195 | 12 |
| 210 | 14 |
| 225 | 14 |
| 240 | 14 |
| 255 | 15 |
| 270 | 17 |
| 285 | 21 |
| 300 | 24 |
| 315 | 26 |
| 330 | 23 |
| 345 | 16 |